Reaction enthalpies from bond strengths (calculated, gas phase, 298.15 K, bond dissociation enthalpies in kJ/mol, ±3 kJ/mol)

CCCC(=O)c1cccc(NC(C)=O)c1 + hydrogen chloride, Cl -> chloromethane, CCl + CCCC(=O)c1cccc(NC=O)c1; broken C-C in CCCC(=O)c1cccc(NC(C)=O)c1 368.9, Cl-H in hydrogen chloride, Cl 431.1; formed C-Cl in chloromethane, CCl 349.7, C-H in CCCC(=O)c1cccc(NC=O)c1 392.2; ΔH 800.0 - 741.9 = 58.1 kJ/mol